Conformers of CCCNC(=O)OCC(C)C (computed, gas phase, atoms numbered as in the SMILES, hydrogens last, from a machine-learned potential, ±0.4 kJ/mol)

{"conformer": "1", "shape": "C1-C2-C3-N4 -179°; C2-C3-N4-C5 80°; C3-N4-C5-O6 9°; N4-C5-O7-C8 -179°; C5-O7-C8-C9 -84°", "delta_e_kj_per_mol": 0.00}
{"conformer": "2", "shape": "C1-C2-C3-N4 -179°; C2-C3-N4-C5 80°; C3-N4-C5-O6 10°; N4-C5-O7-C8 -178°; C5-O7-C8-C9 177°", "delta_e_kj_per_mol": 1.13}
{"conformer": "3", "shape": "C1-C2-C3-N4 180°; C2-C3-N4-C5 -80°; C3-N4-C5-O6 -9°; N4-C5-O7-C8 178°; C5-O7-C8-C9 179°", "delta_e_kj_per_mol": 1.15}
{"conformer": "4", "shape": "C1-C2-C3-N4 63°; C2-C3-N4-C5 77°; C3-N4-C5-O6 9°; N4-C5-O7-C8 177°; C5-O7-C8-C9 -104°", "delta_e_kj_per_mol": 1.31}
{"conformer": "5", "shape": "C1-C2-C3-N4 62°; C2-C3-N4-C5 80°; C3-N4-C5-O6 7°; N4-C5-O7-C8 -178°; C5-O7-C8-C9 178°", "delta_e_kj_per_mol": 1.44}